# Conformers of OOCCC1CC1 (computed, isolated molecules, atoms numbered as in the SMILES, hydrogens last, ±0.4 kJ/mol)

conformer: shape | ΔE (kJ/mol)
1: H8-O1-O2-C3 -115°; O1-O2-C3-C4 -177°; O2-C3-C4-C5 -65°; C3-C4-C5-C6 -82° | 0.0
2: H8-O1-O2-C3 114°; O1-O2-C3-C4 174°; O2-C3-C4-C5 -66°; C3-C4-C5-C6 -154° | 0.2
3: H8-O1-O2-C3 119°; O1-O2-C3-C4 -71°; O2-C3-C4-C5 -60°; C3-C4-C5-C6 -155° | 0.4
4: H8-O1-O2-C3 -117°; O1-O2-C3-C4 -177°; O2-C3-C4-C5 179°; C3-C4-C5-C6 153° | 0.6
5: H8-O1-O2-C3 -116°; O1-O2-C3-C4 72°; O2-C3-C4-C5 179°; C3-C4-C5-C6 -152° | 1.0